## Conformers, computed (gas phase, atoms numbered as in the SMILES, hydrogens last, machine-learned potential, ±0.4 kJ/mol)

### CC(=O)O[C@H]1CC[C@H](c2ccc(C)cc2)CC1

| conformer | shape | energy above the lowest (kJ/mol) |
| --- | --- | --- |
| 1 | C1-C2-O4-C5 -179°; C2-O4-C5-C6 82°; C7-C8-C9-C10 117°; O4 on C5 equatorial; C9 on C8 equatorial | 0.0 |
| 2 | C1-C2-O4-C5 -180°; C2-O4-C5-C6 -64°; C7-C8-C9-C10 -61°; O4 on C5 equatorial; C9 on C8 equatorial | 11.1 |
| 3 | C1-C2-O4-C5 -180°; C2-O4-C5-C6 79°; C7-C8-C9-C10 113° | 25.0 |
| 4 | C1-C2-O4-C5 178°; C2-O4-C5-C6 159°; C7-C8-C9-C10 115° | 25.2 |
| 5 | C1-C2-O4-C5 -179°; C2-O4-C5-C6 76°; C7-C8-C9-C10 -68° | 27.9 |

### NC(=O)NC(=O)NB(O)O

| conformer | shape | energy above the lowest (kJ/mol) |
| --- | --- | --- |
| 1 | H11-N1-C2-O3 179°; N1-C2-N4-C5 1°; C2-N4-C5-O6 -1°; N4-C5-N7-B8 -180°; C5-N7-B8-O9 0°; hydrogen bond N1-H···O6 1.93 Å; hydrogen bond O9-H···O6 1.89 Å | 0.0 |
| 2 | H11-N1-C2-O3 158°; N1-C2-N4-C5 180°; C2-N4-C5-O6 -180°; N4-C5-N7-B8 -179°; C5-N7-B8-O9 179°; hydrogen bond N7-H···O3 1.90 Å; hydrogen bond O10-H···O6 1.88 Å | 2.0 |
| 3 | H11-N1-C2-O3 179°; N1-C2-N4-C5 1°; C2-N4-C5-O6 0°; N4-C5-N7-B8 0°; C5-N7-B8-O9 -180°; hydrogen bond N1-H···O6 1.91 Å; hydrogen bond N4-H···O10 1.96 Å | 20.9 |
| 4 | H11-N1-C2-O3 12°; N1-C2-N4-C5 173°; C2-N4-C5-O6 -10°; N4-C5-N7-B8 0°; C5-N7-B8-O9 2°; hydrogen bond N4-H···O9 1.91 Å | 60.0 |

### CN[C@@H]1OS[C@@H]2CC[C@H](/C=C/c3cnc(C(C)(C)C)cn3)C[C@@H]12

| conformer | shape | energy above the lowest (kJ/mol) |
| --- | --- | --- |
| 1 | C1-N2-C3-O4 61°; C8-C9-C10-C11 128°; C10-C11-C12-C13 14°; N14-C15-C16-C17 61°; S5 on C6 equatorial; C10 on C9 axial; C3 on C23 equatorial | 0.0 |
| 2 | C1-N2-C3-O4 -72°; C8-C9-C10-C11 -134°; C10-C11-C12-C13 -180°; N14-C15-C16-C17 -60°; S5 on C6 equatorial; C10 on C9 axial; C3 on C23 equatorial | 11.2 |
| 3 | C1-N2-C3-O4 -76°; C8-C9-C10-C11 118°; C10-C11-C12-C13 179°; N14-C15-C16-C17 180°; S5 on C6 equatorial; C10 on C9 axial; C3 on C23 equatorial | 11.8 |
| 4 | C1-N2-C3-O4 -76°; C8-C9-C10-C11 128°; C10-C11-C12-C13 -176°; N14-C15-C16-C17 61°; S5 on C6 equatorial; C10 on C9 axial; C3 on C23 equatorial | 12.1 |
| 5 | C1-N2-C3-O4 -63°; C8-C9-C10-C11 117°; C10-C11-C12-C13 178°; N14-C15-C16-C17 -2° | 12.5 |

### CN[C@@H]1OS[C@H]2CC[C@@H](/C=C/c3cnc(C(C)(C)C)cn3)C[C@@H]12

| conformer | shape | energy above the lowest (kJ/mol) |
| --- | --- | --- |
| 1 | C1-N2-C3-O4 -58°; C8-C9-C10-C11 5°; C10-C11-C12-C13 -178°; N14-C15-C16-C17 -1°; S5 on C6 axial; C10 on C9 equatorial; C3 on C23 equatorial | 0.0 |
| 2 | C1-N2-C3-O4 -57°; C8-C9-C10-C11 2°; C10-C11-C12-C13 -17°; N14-C15-C16-C17 178°; S5 on C6 axial; C10 on C9 equatorial; C3 on C23 equatorial | 1.1 |
| 3 | C1-N2-C3-O4 -64°; C8-C9-C10-C11 -5°; C10-C11-C12-C13 -179°; N14-C15-C16-C17 -180° | 9.6 |
| 4 | C1-N2-C3-O4 -160°; C8-C9-C10-C11 117°; C10-C11-C12-C13 -18°; N14-C15-C16-C17 178°; S5 on C6 axial; C10 on C9 equatorial; C3 on C23 equatorial | 13.0 |
| 5 | C1-N2-C3-O4 -57°; C8-C9-C10-C11 120°; C10-C11-C12-C13 12°; N14-C15-C16-C17 121° | 16.4 |

### NCNC(=O)NCCO

| conformer | shape | energy above the lowest (kJ/mol) |
| --- | --- | --- |
| 1 | H10-N1-C2-N3 -177°; N1-C2-N3-C4 73°; C2-N3-C4-O5 157°; N3-C4-N6-C7 -171°; C4-N6-C7-C8 -70°; hydrogen bond N6-H···N1 2.10 Å; hydrogen bond O9-H···O5 1.84 Å | 0.0 |
| 2 | H10-N1-C2-N3 59°; N1-C2-N3-C4 65°; C2-N3-C4-O5 10°; N3-C4-N6-C7 -168°; C4-N6-C7-C8 82° | 3.7 |
| 3 | H10-N1-C2-N3 -176°; N1-C2-N3-C4 75°; C2-N3-C4-O5 157°; N3-C4-N6-C7 -171°; C4-N6-C7-C8 80°; hydrogen bond N6-H···N1 2.14 Å | 7.7 |
| 4 | H10-N1-C2-N3 55°; N1-C2-N3-C4 75°; C2-N3-C4-O5 -10°; N3-C4-N6-C7 167°; C4-N6-C7-C8 166° | 7.9 |
| 5 | H10-N1-C2-N3 78°; N1-C2-N3-C4 -171°; C2-N3-C4-O5 7°; N3-C4-N6-C7 180°; C4-N6-C7-C8 71°; hydrogen bond O9-H···O5 1.85 Å | 10.6 |

### O=C(CF)[C@@]12CCCCC[C@@H]1C[C@H](/N=N/c1cncnc1)N2

| conformer | shape | energy above the lowest (kJ/mol) |
| --- | --- | --- |
| 1 | O1-C2-C3-F4 13°; O1-C2-C5-C6 -87°; C12-C13-N14-N15 120°; N14-N15-C16-C17 19° | 0.0 |
| 2 | O1-C2-C3-F4 176°; O1-C2-C5-C6 115°; C12-C13-N14-N15 125°; N14-N15-C16-C17 162° | 2.7 |
| 3 | O1-C2-C3-F4 177°; O1-C2-C5-C6 114°; C12-C13-N14-N15 124°; N14-N15-C16-C17 164° | 2.7 |
| 4 | O1-C2-C3-F4 176°; O1-C2-C5-C6 -108°; C12-C13-N14-N15 129°; N14-N15-C16-C17 167° | 4.0 |
| 5 | O1-C2-C3-F4 6°; O1-C2-C5-C6 123°; C12-C13-N14-N15 127°; N14-N15-C16-C17 166° | 11.0 |